**Bonds broken and formed (computed, gas phase, 298.15 K, bond dissociation enthalpies in kJ/mol, machine-learned potential, ±3 kJ/mol)**

CC(=O)Nc1cc(C#N)c(C=O)o1 + OO → O + CC(=O)Nc1cc(C#N)c(C(=O)O)o1
Broken: H-C in CC(=O)Nc1cc(C#N)c(C=O)o1 385, O-O in OO 210
Formed: H-O in O 496, C-O in CC(=O)Nc1cc(C#N)c(C(=O)O)o1 455
ΔH = 595 - 951 = -356 kJ/mol